# Heats of reaction (computed, isolated molecules, 298.15 K, from a machine-learned potential, ±0.6 kcal/mol)

reaction: type; ΔH (kcal/mol); ΔG (kcal/mol); log10 K
ethane (CC) + CC(=O)NC=O = CC(=O)NC(C)=O + methane (C): reverse of the exchange of groups with methane; -8.6; -7.7; 5.6
CC(=O)NC(=O)CCl + hydrogen chloride (Cl) = CC(=O)NC(C)=O + chlorine (ClCl): reverse of the chlorination of a saturated carbon; 25.3; 24.3; -17.8
acetic acid (CC(=O)O) + acetamide (CC(N)=O) = CC(=O)NC(C)=O + water (O): reverse of the hydrolysis of the C(=O)-N bond; 2.4; 4.8; -3.6
O=C(O)CCl + hydrogen chloride (Cl) = acetic acid (CC(=O)O) + chlorine (ClCl): reverse of the chlorination of a saturated carbon; 22.4; 21.8; -16.0
N-methylacetamide (CNC(C)=O) + water (O) = acetic acid (CC(=O)O) + methylamine (CN): reverse of the condensation of the acid with methylamine; 5.8; 5.6; -4.1
ethane (CC) + formic acid (O=CO) = acetic acid (CC(=O)O) + methane (C): reverse of the exchange of groups with methane; -10.1; -9.9; 7.3
methyl acetate (COC(C)=O) + water (O) = acetic acid (CC(=O)O) + methanol (CO): reverse of the esterification with methanol; 4.7; 3.7; -2.7
O=C(CCl)OC(=O)CBr + hydrogen chloride (Cl) = CC(=O)OC(=O)CBr + chlorine (ClCl): reverse of the chlorination of a saturated carbon; 22.1; 21.2; -15.6
CC(=O)OC(=O)CCl + hydrogen bromide (Br) = CC(=O)OC(=O)CBr + hydrogen chloride (Cl): reverse of the exchange of bromine for chlorine; -2.5; -2.4; 1.8
ethane (CC) + O=COC(=O)CBr = CC(=O)OC(=O)CBr + methane (C): reverse of the exchange of groups with methane; -9.4; -8.4; 6.2
CC(=O)OC(=O)C(Cl)Br + hydrogen chloride (Cl) = CC(=O)OC(=O)CBr + chlorine (ClCl): reverse of the chlorination of a saturated carbon; 21.7; 21.0; -15.4
CC(=O)OC=O + CCC#N = CC(=O)OC(=O)CC#N + methane (C): reverse of the exchange of groups with methane; -2.8; -0.2; 0.2
ethane (CC) + N#CCC(=O)OC=O = CC(=O)OC(=O)CC#N + methane (C): reverse of the exchange of groups with methane; -10.0; -8.9; 6.5
CC(=O)OC(=O)CC(N)=O = CC(=O)OC(=O)CC#N + water (O): reverse of the addition of water to the C≡N bond; 20.2; 8.6; -6.3
N#CCC(=O)OC(=O)CCl + hydrogen chloride (Cl) = CC(=O)OC(=O)CC#N + chlorine (ClCl): reverse of the chlorination of a saturated carbon; 21.7; 20.9; -15.3